Calculated reaction enthalpies from bond strengths (isolated molecules, 298.15 K, bond dissociation enthalpies in kcal/mol, ±0.5 kcal/mol)

CS(=O)(=O)C=CCS + O (water) → OCS + C=CS(C)(=O)=O: ΔH 13.8 kcal/mol
  broken: C-C in CS(=O)(=O)C=CCS 95.3, O-H in O (water) 118.6
  formed: C-O in OCS 89.1, C-H in C=CS(C)(=O)=O 111.0